Bond dissociation enthalpies of CC(=O)NC(O)C(C)O (computed, isolated molecules, 298.15 K, from a machine-learned potential, ±0.5 kcal/mol)

{"bond": "N-H", "radicals_formed": "CC(=O)[N]C(O)C(C)O + hydrogen atom ([H])", "bond_dissociation_enthalpy_kcal_per_mol": 108.5}
{"bond": "O-H", "radicals_formed": "CC(=O)NC(O)C(C)[O] + hydrogen atom ([H])", "bond_dissociation_enthalpy_kcal_per_mol": 108.0}
{"bond": "O-H", "radicals_formed": "CC(=O)NC([O])C(C)O + hydrogen atom ([H])", "bond_dissociation_enthalpy_kcal_per_mol": 108.0}
{"bond": "C-H", "radicals_formed": "[CH2]C(O)C(O)NC(C)=O + hydrogen atom ([H])", "bond_dissociation_enthalpy_kcal_per_mol": 102.4}
{"bond": "C-N", "radicals_formed": "CC([NH])=O + CC(O)[CH]O", "bond_dissociation_enthalpy_kcal_per_mol": 100.7}
{"bond": "C-N", "radicals_formed": "acetyl radical (C[C]=O) + CC(O)C([NH])O", "bond_dissociation_enthalpy_kcal_per_mol": 99.3}
{"bond": "C-O", "radicals_formed": "C[CH]C(O)NC(C)=O + hydroxyl radical ([OH])", "bond_dissociation_enthalpy_kcal_per_mol": 99.0}
{"bond": "C-H", "radicals_formed": "[CH2]C(=O)NC(O)C(C)O + hydrogen atom ([H])", "bond_dissociation_enthalpy_kcal_per_mol": 98.2}
{"bond": "C-O", "radicals_formed": "CC(=O)N[CH]C(C)O + hydroxyl radical ([OH])", "bond_dissociation_enthalpy_kcal_per_mol": 96.2}
{"bond": "C-H", "radicals_formed": "C[C](O)C(O)NC(C)=O + hydrogen atom ([H])", "bond_dissociation_enthalpy_kcal_per_mol": 95.4}
{"bond": "C-H", "radicals_formed": "CC(=O)N[C](O)C(C)O + hydrogen atom ([H])", "bond_dissociation_enthalpy_kcal_per_mol": 93.2}
{"bond": "C-C", "radicals_formed": "methyl radical ([CH3]) + CC(O)C(O)N[C]=O", "bond_dissociation_enthalpy_kcal_per_mol": 90.0}
{"bond": "C-C", "radicals_formed": "CC(=O)NC(O)[CH]O + methyl radical ([CH3])", "bond_dissociation_enthalpy_kcal_per_mol": 89.1}
{"bond": "C-C", "radicals_formed": "CC(=O)N[CH]O + C[CH]O", "bond_dissociation_enthalpy_kcal_per_mol": 84.8}